Bond lengths and angles of CC(C)(C)[C@@H]1C[C@@H](OC(F)(F)F)CC[C@@H](OC(F)(F)F)CN1, calculated (gas phase, atoms numbered as in the SMILES, hydrogens last)

| bond | length (Å) |
| --- | --- |
| C1-C2 | 1.528 |
| C2-C3 | 1.534 |
| C2-C4 | 1.530 |
| C2-C5 | 1.551 |
| C5-C6 | 1.531 |
| C6-C7 | 1.518 |
| C7-O8 | 1.463 |
| O8-C9 | 1.330 |
| C9-F10 | 1.321 |
| C9-F11 | 1.342 |
| C9-F12 | 1.344 |
| C7-C13 | 1.518 |
| C13-C14 | 1.534 |
| C14-C15 | 1.518 |
| C15-O16 | 1.455 |
| O16-C17 | 1.331 |
| C17-F18 | 1.341 |
| C17-F19 | 1.343 |
| C17-F20 | 1.321 |
| C15-C21 | 1.523 |
| C21-N22 | 1.459 |
| N22-C5 | 1.463 |

| angle | value (degrees) |
| --- | --- |
| C1-C2-C3 | 107.8 |
| C1-C2-C4 | 109.4 |
| C1-C2-C5 | 109.7 |
| C3-C2-C4 | 108.0 |
| C3-C2-C5 | 108.2 |
| C4-C2-C5 | 113.5 |
| C2-C5-C6 | 116.6 |
| C2-C5-N22 | 109.9 |
| C6-C5-N22 | 111.2 |
| C5-C6-C7 | 119.5 |
| C6-C7-O8 | 104.6 |
| C6-C7-C13 | 116.9 |
| O8-C7-C13 | 106.9 |
| C7-O8-C9 | 115.3 |